Computed bond strengths (gas phase, 298.15 K, some bonds left out, ±0.6 kcal/mol):

**CC(=O)Nc1nc(C(C)(C)C)co1**

bond,radicals formed,bond dissociation enthalpy (kcal/mol)
C-N,acetyl radical (C[C]=O) + CC(C)(C)c1coc([NH])n1,77.7
C-C,C[C](C)c1coc(NC(C)=O)n1 + methyl radical ([CH3]),78.1
C-C,methyl radical ([CH3]) + CC(C)(C)c1coc(N[C]=O)n1,90.4
N-H,CC(=O)[N]c1nc(C(C)(C)C)co1 + hydrogen atom ([H]),94.4
C-H,[CH2]C(=O)Nc1nc(C(C)(C)C)co1 + hydrogen atom ([H]),98.0
C-H,[CH2]C(C)(C)c1coc(NC(C)=O)n1 + hydrogen atom ([H]),102.9
C-C,CC(=O)Nc1n[c]co1 + tert-butyl radical (C[C](C)C),109.5
C-N,CC([NH])=O + CC(C)(C)c1co[c]n1,117.9
C-H,CC(=O)Nc1nc(C(C)(C)C)[c]o1 + hydrogen atom ([H]),122.1

**NC(=O)c1cccnc1C(=O)O**

bond,radicals formed,bond dissociation enthalpy (kcal/mol)
C-C,NC(=O)c1[c]nccc1 + O=[C]O,97.7
C-N,amino radical ([NH2]) + O=[C]c1cccnc1C(=O)O,100.1
C-C,N[C]=O + O=C(O)c1[c]cccn1,100.9
C-H,NC(=O)c1cc[c]nc1C(=O)O + hydrogen atom ([H]),109.4
N-H,[NH]C(=O)c1cccnc1C(=O)O + hydrogen atom ([H]),113.1
C-O,NC(=O)c1cccnc1[C]=O + hydroxyl radical ([OH]),113.2
O-H,NC(=O)c1cccnc1C([O])=O + hydrogen atom ([H]),114.1
C-H,NC(=O)c1c[c]cnc1C(=O)O + hydrogen atom ([H]),114.3
C-H,NC(=O)c1[c]ccnc1C(=O)O + hydrogen atom ([H]),115.0

**COCSc1nc(C(C)=O)cc(CO)c1[N+](=O)[O-]**

bond,radicals formed,bond dissociation enthalpy (kcal/mol)
C-S,[CH2]OC + CC(=O)c1cc(CO)c([N+](=O)[O-])c([S])n1,70.4
C-O,methoxy radical (C[O]) + [CH2]Sc1nc(C(C)=O)cc(CO)c1[N+](=O)[O-],80.0
C-H,COCSc1nc(C(C)=O)cc([CH]O)c1[N+](=O)[O-] + hydrogen atom ([H]),82.1
C-O,[CH2]c1cc(C(C)=O)nc(SCOC)c1[N+](=O)[O-] + hydroxyl radical ([OH]),82.9
C-S,COC[S] + CC(=O)c1cc(CO)c([N+](=O)[O-])[c]n1,83.8
C-O,methyl radical ([CH3]) + CC(=O)c1cc(CO)c([N+](=O)[O-])c(SC[O])n1,85.2
C-C,COCSc1nc([C]=O)cc(CO)c1[N+](=O)[O-] + methyl radical ([CH3]),89.4
C-H,CO[CH]Sc1nc(C(C)=O)cc(CO)c1[N+](=O)[O-] + hydrogen atom ([H]),93.5
C-C,COCSc1n[c]cc(CO)c1[N+](=O)[O-] + acetyl radical (C[C]=O),94.0
C-H,[CH2]C(=O)c1cc(CO)c([N+](=O)[O-])c(SCOC)n1 + hydrogen atom ([H]),97.0
C-H,[CH2]OCSc1nc(C(C)=O)cc(CO)c1[N+](=O)[O-] + hydrogen atom ([H]),97.3
C-C,COCSc1nc(C(C)=O)c[c]c1[N+](=O)[O-] + [CH2]O,100.1
O-H,COCSc1nc(C(C)=O)cc(C[O])c1[N+](=O)[O-] + hydrogen atom ([H]),105.5
C-H,COCSc1nc(C(C)=O)[c]c(CO)c1[N+](=O)[O-] + hydrogen atom ([H]),115.5

**CN(C)c1cc2cccc([N+](=O)[O-])c2[nH]1**

bond,radicals formed,bond dissociation enthalpy (kcal/mol)
C-N,methyl radical ([CH3]) + C[N]c1cc2cccc([N+](=O)[O-])c2[nH]1,64.5
C-N,CN(C)c1cc2ccc[c]c2[nH]1 + O=[N+][O-],79.0
N-H,CN(C)C1=Cc2cccc([N+](=O)[O-])c2[N]1 + hydrogen atom ([H]),89.2
C-H,[CH2]N(C)c1cc2cccc([N+](=O)[O-])c2[nH]1 + hydrogen atom ([H]),91.4
C-N,C[N]C + O=[N+]([O-])c1cccc2c[c][nH]c12,104.2
C-H,CN(C)c1cc2[c]ccc([N+](=O)[O-])c2[nH]1 + hydrogen atom ([H]),113.4
C-H,CN(C)c1cc2c[c]cc([N+](=O)[O-])c2[nH]1 + hydrogen atom ([H]),113.6
C-H,CN(C)c1cc2cc[c]c([N+](=O)[O-])c2[nH]1 + hydrogen atom ([H]),115.8
C-H,CN(C)c1[c]c2cccc([N+](=O)[O-])c2[nH]1 + hydrogen atom ([H]),120.6

**CP(C)CC[N+](C)(C)[O-]**

bond,radicals formed,bond dissociation enthalpy (kcal/mol)
C-P,C[P]C + [CH2]C[N+](C)(C)[O-],72.9
C-P,methyl radical ([CH3]) + C[P]CC[N+](C)(C)[O-],74.3
C-C,[CH2]P(C)C + [CH2][N+](C)(C)[O-],85.6
C-H,CP(C)[CH]C[N+](C)(C)[O-] + hydrogen atom ([H]),94.6
C-H,[CH2]P(C)CC[N+](C)(C)[O-] + hydrogen atom ([H]),97.1
C-H,CP(C)C[CH][N+](C)(C)[O-] + hydrogen atom ([H]),99.0
C-H,[CH2][N+](C)([O-])CCP(C)C + hydrogen atom ([H]),101.8

**OCN1CC1c1ccncc1**

bond,radicals formed,bond dissociation enthalpy (kcal/mol)
C-N,[CH2]O + c1cc(C2C[N]2)ccn1,81.3
C-O,hydroxyl radical ([OH]) + [CH2]N1CC1c1ccncc1,93.8
C-H,O[CH]N1CC1c1ccncc1 + hydrogen atom ([H]),95.3
C-H,OCN1C[C]1c1ccncc1 + hydrogen atom ([H]),96.2
O-H,[O]CN1CC1c1ccncc1 + hydrogen atom ([H]),104.1
C-H,OCN1[CH]C1c1ccncc1 + hydrogen atom ([H]),106.3
C-H,OCN1CC1c1c[c]ncc1 + hydrogen atom ([H]),107.3
C-C,OCN1[CH]C1 + [c]1ccncc1,110.2
C-H,OCN1CC1c1[c]cncc1 + hydrogen atom ([H]),113.4